**Computed tautomers (gas phase, 298.15 K, from a machine-learned potential, ±2 kJ/mol)**

{"tautomer_a": "COC1CCC(NC(C)=O)CC1", "tautomer_b": "COC1CCC(N=C(C)O)CC1", "delta_h_a_to_b_kj_per_mol": 54.8, "delta_g_a_to_b_kj_per_mol": 55.7}
{"tautomer_a": "COC1CCC(NC(C)=O)CC1", "tautomer_b": "C=C(O)NC1CCC(OC)CC1", "delta_h_a_to_b_kj_per_mol": 108.8, "delta_g_a_to_b_kj_per_mol": 112.7}